## Proton affinities, computed (gas phase, 298.15 K, ±0.5 kcal/mol)

### NCN1CC(S)CC1=O

ion formed           atom  proton affinity (kcal/mol)
NCN1CC(S)CC1=[OH+]   O     222.4
[NH3+]CN1CC(S)CC1=O  N     221.0
NCN1CC([SH2+])CC1=O  S     188.7

### c1[nH]cc2c1CCNC2

ion formed             atom  proton affinity (kcal/mol)
c1[nH]cc2c1CC[NH2+]C2  N     231.7

### N#Cc1coc(S)n1

ion formed          atom  proton affinity (kcal/mol)
N#Cc1coc(S)[nH+]1   N     199.0
[NH+]#Cc1coc(S)n1   N     187.7
N#Cc1coc([SH2+])n1  S     161.5

### C=Cc1ncc(C=O)cn1

ion formed            atom  proton affinity (kcal/mol)
C=Cc1ncc(C=O)c[nH+]1  N     212.6
C=Cc1ncc(C=[OH+])cn1  O     194.8